**Conformers, calculated (isolated molecules, atoms numbered as in the SMILES, hydrogens last, from a machine-learned potential, ±0.1 kcal/mol)**

C#CC/C=C\OCC(=C)OC(F)(F)F

conformer: shape | ΔE (kcal/mol)
1: C2-C3-C4-C5 116°; C4-C5-O6-C7 -159°; C5-O6-C7-C8 80°; O6-C7-C8-C9 3°; C7-C8-O10-C11 -175° | 0.00
2: C2-C3-C4-C5 124°; C4-C5-O6-C7 -140°; C5-O6-C7-C8 66°; O6-C7-C8-C9 -123°; C7-C8-O10-C11 -174° | 0.67
3: C2-C3-C4-C5 -135°; C4-C5-O6-C7 153°; C5-O6-C7-C8 -68°; O6-C7-C8-C9 120°; C7-C8-O10-C11 171° | 0.76
4: C2-C3-C4-C5 -133°; C4-C5-O6-C7 160°; C5-O6-C7-C8 175°; O6-C7-C8-C9 0°; C7-C8-O10-C11 -177° | 1.10
5: C2-C3-C4-C5 127°; C4-C5-O6-C7 176°; C5-O6-C7-C8 177°; O6-C7-C8-C9 -1°; C7-C8-O10-C11 -179° | 1.21

C=C(C)/C=C/c1cccc(CC(=O)O)c1

1: C1-C2-C4-C5 180°; C4-C5-C6-C7 -3°; C9-C10-C11-C12 -69°; C10-C11-C12-O13 95°; C11-C12-O14-H28 177° | 0.00
2: C1-C2-C4-C5 180°; C4-C5-C6-C7 166°; C9-C10-C11-C12 -117°; C10-C11-C12-O13 -14°; C11-C12-O14-H28 178° | 0.31
3: C1-C2-C4-C5 180°; C4-C5-C6-C7 174°; C9-C10-C11-C12 66°; C10-C11-C12-O13 -14°; C11-C12-O14-H28 178° | 0.33
4: C1-C2-C4-C5 179°; C4-C5-C6-C7 -2°; C9-C10-C11-C12 99°; C10-C11-C12-O13 6°; C11-C12-O14-H28 -179° | 0.40
5: C1-C2-C4-C5 179°; C4-C5-C6-C7 -7°; C9-C10-C11-C12 -78°; C10-C11-C12-O13 3°; C11-C12-O14-H28 -180° | 0.43